## Bonds broken and formed (computed, isolated molecules, 298.15 K, bond dissociation enthalpies in kcal/mol, from a machine-learned potential, ±0.5 kcal/mol)

C#Cc1cnsc1NC + CCl (chloromethane) -> C (methane) + C#Cc1cnsc1NCCl
Broken: H-C in C#Cc1cnsc1NC 91.8, C-Cl in CCl (chloromethane) 83.6
Formed: H-C in C (methane) 104.7, C-Cl in C#Cc1cnsc1NCCl 76.6
ΔH = 175.4 - 181.3 = -5.9 kcal/mol